Calculated bonds broken and formed (isolated molecules, 298.15 K, bond dissociation enthalpies in kcal/mol, ±0.5 kcal/mol):

CC(=O)NNc1csnn1 + chlorine, ClCl → O=C(CCl)NNc1csnn1 + hydrogen chloride, Cl: ΔH -25.6 kcal/mol
  broken: C-H in CC(=O)NNc1csnn1 98.6, Cl-Cl in chlorine, ClCl 57.8
  formed: C-Cl in O=C(CCl)NNc1csnn1 79.0, H-Cl in hydrogen chloride, Cl 103.0